## Electron affinities of radicals, computed (isolated molecules, 298.15 K, ±0.5 kcal/mol)

| radical | anion | electron affinity (kcal/mol) |
| --- | --- | --- |
| [O]CCC=CP | [O-]CCC=CP | 48.5 |
| COC(=O)C(=O)[CH]C=O | COC(=O)C(=O)[CH-]C=O | 73.8 |
| COCC1CN1[S] | COCC1CN1[S-] | 44.9 |
| COC(=O)[CH]NC(=O)OCS | COC(=O)[CH-]NC(=O)OCS | 40.1 |
| COC(=O)C[N]C(=O)OCS | COC(=O)C[N-]C(=O)OCS | 73.0 |
| COC(=O)CNC(=O)OC[S] | COC(=O)CNC(=O)OC[S-] | 54.8 |
| CCC=N[CH]C(=O)O | CCC=N[CH-]C(=O)O | 45.1 |
| CCC=NCC([O])=O | CCC=NCC(=O)[O-] | 82.0 |
| [SiH3][SiH2]C[S] | [SiH3][SiH2]C[S-] | 56.2 |